Calculated reaction enthalpies from bond strengths (gas phase, 298.15 K, bond dissociation enthalpies in kcal/mol, from a machine-learned potential, ±0.5 kcal/mol)

NC(=O)CC=C[N+](=O)[O-] + Br -> O=[N+]([O-])C=CCBr + NC=O; broken C-C in NC(=O)CC=C[N+](=O)[O-] 70.7, Br-H in Br 87.2; formed C-Br in O=[N+]([O-])C=CCBr 53.1, C-H in NC=O 93.8; ΔH 157.9 - 146.9 = 11.0 kcal/mol